**Geometry, computed (gas phase, Å, at the energy minimum)**

51
C16H31BrO2Si
H -0.3237 -3.7974 -3.7248
H -0.3401 -1.0008 -5.0960
C -0.2035 1.0003 -0.2784
H -2.1933 -0.5939 1.9494
H -1.9339 -1.4206 -3.2395
C 2.5071 2.2481 3.1630
H -1.0256 0.9426 -2.2676
H 3.5291 2.0111 3.4575
H 2.4121 3.3349 3.1209
O -2.1384 2.3575 2.3681
H 2.7591 2.0243 5.8915
H 0.7011 0.7984 -2.1604
C -1.3081 1.6333 1.8835
H 1.6108 3.3176 5.5600
H -3.1159 -2.1777 0.2595
H 1.0525 1.8073 6.2827
H 2.7976 -1.9490 -1.4846
C 1.7442 2.2343 5.5568
C -2.9326 -0.8829 -1.4456
H 2.8011 -0.3534 -2.2357
H -0.0738 3.0386 3.6164
C -0.3519 -1.0810 -1.8140
H 1.3689 -1.2354 -5.4441
H -3.9435 -0.6440 0.4111
H 0.8353 0.2191 -4.6072
C 1.5113 1.6714 4.1604
H -2.2915 1.4041 0.0602
H -0.0505 -1.5262 -0.8613
H 0.6310 0.5682 0.2712
H 1.6293 0.5847 4.1935
C 2.6251 -1.4143 -2.4203
O -0.1517 1.3138 2.4842
C -1.4701 0.9000 0.5697
C 0.6663 -0.8545 -4.7012
C -1.7718 -1.5626 -2.1655
Si 0.9003 -1.7349 -3.0678
H -3.8612 -1.2486 -1.8896
H -2.9159 0.1891 -1.6543
C 0.0878 1.9668 3.7419
C -3.0191 -1.1074 0.0585
H -0.9915 -1.1967 0.8516
C -1.8711 -0.5582 0.9072
C -0.2287 0.4550 -1.7023
H -1.8306 -2.6410 -1.9942
H 0.7452 -4.1089 -2.3568
Br 0.2771 2.9111 -0.4147
H 1.4094 -3.9770 -3.9832
H 3.3760 -1.7511 -3.1367
C 0.6570 -3.5734 -3.3038
H 2.3375 1.8613 2.1599
H -0.6342 1.5980 4.4710

Structure: CC(C)COC(=O)[C@@H]1CCCC[C@@H]([Si](C)(C)C)C[C@H]1Br

51
C16H31BrO2Si
C -3.7067 1.2655 2.3793
H 3.1550 2.3926 -2.1525
H 2.7341 -3.0410 1.0018
H -2.5733 0.9626 4.8706
O -1.1369 2.1565 1.4354
C -1.9499 1.5108 4.1652
H -3.4440 2.9577 3.6627
H 3.5406 0.4209 -3.1956
C -1.9641 3.0610 2.1887
H -0.4108 -3.5199 -2.6960
H -1.3328 2.2099 4.7301
H 0.1861 -4.9641 -1.8845
C 1.1494 2.2625 -1.4729
C -0.4232 2.7204 0.4490
H -1.2895 0.7968 3.6735
Br -2.2331 1.3738 -1.6600
H -3.1081 0.5147 1.8638
Si 0.8896 -2.9351 -0.6554
C 0.3099 1.6543 -0.3504
C -0.6760 0.5591 -0.7705
H -1.4442 -2.5886 0.1436
H 2.2729 -4.6561 0.4694
C 2.5676 0.4234 -2.6997
H 1.8390 0.5917 -3.4960
C 2.4348 -3.6306 0.1334
C 2.3772 -0.9705 -2.0916
C -0.1093 -0.4959 -1.7015
H 1.2786 -3.9952 -2.8682
H -0.8970 -1.2319 -1.8781
C -2.8099 2.2369 3.1379
H -1.1069 0.1052 0.1182
H 3.2856 -1.2377 -1.5449
C -0.5210 -2.9824 0.5733
H 2.3004 -1.6841 -2.9183
H 2.9808 1.3363 -0.7784
H 0.9826 1.1890 0.3785
C 2.5191 1.6119 -1.7325
H -0.2884 -2.3933 1.4626
H 1.4415 -0.6380 -0.2062
H -4.3089 1.7810 1.6313
H 1.3167 3.3033 -1.2011
H 0.5647 2.2894 -2.3960
H 3.2701 -3.6405 -0.5681
H 0.0848 -0.0386 -2.6709
O -0.3699 3.9069 0.2598
H -0.7209 -4.0049 0.8976
H -4.3787 0.7496 3.0643
H -1.3221 3.7620 2.7226
C 0.4448 -3.9423 -2.1668
H -2.5802 3.6242 1.4879
C 1.1798 -1.1391 -1.1443

Structure: CC(C)COC(=O)[C@@H]1CCCC[C@H]([Si](C)(C)C)C[C@@H]1Br

13
C3H5NO4
H -0.8192 2.4485 -2.5319
O -0.0661 0.3413 -0.5677
O -0.3446 1.6564 -2.2592
O 0.3168 -1.7019 2.2963
H 1.8542 -2.5254 0.4878
H -0.1203 0.7971 1.4577
C -0.7023 1.4322 -0.9910
H -1.4165 -0.2592 0.8916
H 1.3718 -1.3008 -0.6538
N 1.2963 -1.7268 0.2498
C 0.4539 -1.2373 1.1831
O -1.4640 2.0999 -0.3494
C -0.3602 -0.0240 0.7867

Structure: NC(=O)COC(=O)O

25
C10H10F3NO
F 1.9982 3.5937 -2.1683
H 1.5382 -1.3274 -0.6939
O 1.5687 -1.7253 3.2177
C -0.6848 -2.3971 1.0714
C 0.0807 -1.1830 1.6017
C 1.2353 0.6187 -1.5317
C 0.6276 1.8602 -1.3681
H -0.6077 3.0888 -0.1181
H -0.4154 -0.7771 2.4857
F 0.9326 2.4311 -3.6293
C 0.8531 2.9325 -2.3915
C -0.3014 1.1362 0.7236
H -2.6592 -1.5844 1.4281
F -0.1268 3.8415 -2.3908
N 1.4274 -1.6897 2.0217
C 0.2885 -0.1149 0.5660
H -0.7316 -3.1427 1.8671
H -2.6224 -2.9095 0.2669
H -0.1185 -2.8388 0.2498
C -0.1393 2.1237 -0.2409
C -2.0873 -2.0271 0.6125
H -0.8966 1.3395 1.6037
H 1.8336 0.4231 -2.4097
C 1.0632 -0.3645 -0.5688
H -2.0562 -1.3077 -0.2047

Structure: CC[C@@H](N=O)c1ccc(C(F)(F)F)cc1

29
C11H14BrNO2
H -0.4923 0.2437 -2.6565
H 0.2703 1.2600 2.3253
H 3.0606 -0.8016 -2.1759
C 0.5871 0.2238 -2.7998
C -1.7329 -0.4085 0.1660
N -2.0208 -2.6369 3.1367
C -0.4301 1.7176 -0.2490
H 3.3946 0.2069 -0.7668
H 0.8577 1.0486 -3.4583
O -1.5657 -2.6642 4.2707
C -0.8690 0.5805 0.6355
Br 1.5424 3.1976 -1.6355
H 0.8356 -0.7085 -3.3052
H 1.6685 1.5863 0.2119
C 2.8465 0.1584 -1.7081
H 3.2226 0.9458 -2.3602
C 1.3479 0.3125 -1.4834
C -0.7584 -0.5588 2.7724
H -2.7883 -2.2371 0.6317
C -1.6185 -1.5231 2.2693
C -0.3909 0.4921 1.9454
C -2.1170 -1.4676 0.9784
H 1.0197 -0.5150 -0.8439
H -2.1150 -0.3491 -0.8441
O -2.7860 -3.4686 2.6718
H -0.4008 -0.6385 3.7868
H -0.5345 2.6604 0.2878
C 1.0303 1.5641 -0.6701
H -1.0635 1.7788 -1.1328

Structure: CC(C)[C@@H](Br)Cc1ccc([N+](=O)[O-])cc1

22
C7H9NO5
H 1.4355 1.2196 0.1029
H -1.6678 0.9047 3.0023
O 2.4896 -1.3687 -0.3875
O -1.7985 1.6484 2.4024
H -0.8839 2.4447 0.7928
N 1.1388 -1.3340 1.4828
C 0.7824 0.3643 -0.0765
O -0.4417 -1.5947 -1.3050
H 0.5166 -0.2623 -3.9443
H -1.2894 -0.0058 0.4283
C 1.5927 -0.8937 0.2514
C 0.0241 -0.6691 1.9467
H 1.5496 -2.1160 1.9673
H -1.0723 0.4014 -3.5880
C -0.4230 -0.4575 -3.4324
C -0.6712 1.7065 1.5650
C -0.1640 -0.6326 -1.9713
H 0.2182 2.0417 2.1133
O 0.4427 0.4620 -1.4496
O -0.5080 -0.8648 3.0144
H -0.8871 -1.3547 -3.8243
C -0.3832 0.3607 0.9095

Structure: CC(=O)O[C@@H]1C(=O)NC(=O)[C@H]1CO